## Calculated bonds broken and formed (isolated molecules, 298.15 K, bond dissociation enthalpies in kcal/mol, ±0.5 kcal/mol)

CCN(N)c1cnco1 + ammonia (N) -> ethylamine (CCN) + NNc1cnco1; broken C-N in CCN(N)c1cnco1 56.0, N-H in ammonia (N) 107.2; formed C-N in ethylamine (CCN) 85.1, N-H in NNc1cnco1 70.5; ΔH 163.2 - 155.6 = 7.6 kcal/mol